Reaction enthalpies from bond strengths (calculated, isolated molecules, 298.15 K, bond dissociation enthalpies in kJ/mol, from a machine-learned potential, ±3 kJ/mol)

N#Cc1ccc(C(O)C=CC(=O)CF)cc1 + N (ammonia) -> NC(=O)CF + C=CC(O)c1ccc(C#N)cc1; broken C-C in N#Cc1ccc(C(O)C=CC(=O)CF)cc1 406, N-H in N (ammonia) 449; formed C-N in NC(=O)CF 427, C-H in C=CC(O)c1ccc(C#N)cc1 466; ΔH 855 - 893 = -38 kJ/mol

N#Cc1ccc(C(O)C=CC(=O)S)cc1 + Cl (hydrogen chloride) -> O=C(S)C=CC(O)Cl + N#Cc1ccccc1 (benzonitrile); broken C-C in N#Cc1ccc(C(O)C=CC(=O)S)cc1 304, Cl-H in Cl (hydrogen chloride) 431; formed C-Cl in O=C(S)C=CC(O)Cl 233, C-H in N#Cc1ccccc1 (benzonitrile) 473; ΔH 735 - 706 = 29 kJ/mol

N#Cc1ccc(C(O)C=CC=O)cc1 + CCl (chloromethane) -> CC=CC=O + N#Cc1ccc(C(O)Cl)cc1; broken C-C in N#Cc1ccc(C(O)C=CC=O)cc1 353, C-Cl in CCl (chloromethane) 350; formed C-C in CC=CC=O 434, C-Cl in N#Cc1ccc(C(O)Cl)cc1 287; ΔH 703 - 721 = -18 kJ/mol